Conformers (calculated, gas phase, atoms numbered as in the SMILES, hydrogens last, ±0.1 kcal/mol)

CCC[C@@H](Cl)Oc1ccccc1:

| conformer | shape | ΔE (kcal/mol) |
| --- | --- | --- |
| 1 | C1-C2-C3-C4 -179°; C2-C3-C4-Cl5 176°; C3-C4-O6-C7 161°; C4-O6-C7-C8 -169° | 0.00 |
| 2 | C1-C2-C3-C4 177°; C2-C3-C4-Cl5 64°; C3-C4-O6-C7 163°; C4-O6-C7-C8 7° | 0.21 |
| 3 | C1-C2-C3-C4 -58°; C2-C3-C4-Cl5 -178°; C3-C4-O6-C7 159°; C4-O6-C7-C8 15° | 0.28 |
| 4 | C1-C2-C3-C4 -177°; C2-C3-C4-Cl5 -63°; C3-C4-O6-C7 161°; C4-O6-C7-C8 10° | 0.35 |
| 5 | C1-C2-C3-C4 59°; C2-C3-C4-Cl5 60°; C3-C4-O6-C7 162°; C4-O6-C7-C8 8° | 0.41 |

CCC[C@@H](Cl)P(C)C:

| conformer | shape | ΔE (kcal/mol) |
| --- | --- | --- |
| 1 | C1-C2-C3-C4 177°; C2-C3-C4-Cl5 63°; C3-C4-P6-C7 -73° | 0.00 |
| 2 | C1-C2-C3-C4 58°; C2-C3-C4-Cl5 59°; C3-C4-P6-C7 -74° | 0.11 |
| 3 | C1-C2-C3-C4 -58°; C2-C3-C4-Cl5 176°; C3-C4-P6-C7 -70° | 0.84 |
| 4 | C1-C2-C3-C4 177°; C2-C3-C4-Cl5 63°; C3-C4-P6-C7 171° | 0.97 |
| 5 | C1-C2-C3-C4 175°; C2-C3-C4-Cl5 -70°; C3-C4-P6-C7 -89° | 1.03 |

CN(C)[C@@H](Cl)COC(F)(F)F:

| conformer | shape | ΔE (kcal/mol) |
| --- | --- | --- |
| 1 | C1-N2-C4-Cl5 -66°; N2-C4-C6-O7 58°; C4-C6-O7-C8 -171°; C6-O7-C8-F9 -58° | 0.00 |
| 2 | C1-N2-C4-Cl5 -64°; N2-C4-C6-O7 164°; C4-C6-O7-C8 176°; C6-O7-C8-F9 -60° | 0.91 |
| 3 | C1-N2-C4-Cl5 -63°; N2-C4-C6-O7 169°; C4-C6-O7-C8 -99°; C6-O7-C8-F9 -63° | 1.48 |
| 4 | C1-N2-C4-Cl5 -63°; N2-C4-C6-O7 -72°; C4-C6-O7-C8 -168°; C6-O7-C8-F9 61° | 2.18 |